**Effects of one substituent, calculated (gas phase, 298.15 K, from a machine-learned potential, ±0.5 kcal/mol)**

**Bond dissociation enthalpy**

| substituent | molecule | product | bond dissociation enthalpy (kcal/mol) |
| --- | --- | --- | --- |
| vinyl | C=CCC(N)CSC | [CH2]C=C + CSC[CH]N | 66.7 |
| phenyl | CSCC(N)Cc1ccccc1 | CSC[CH]N + [CH2]c1ccccc1 | 69.8 |
| ethynyl | C#CCC(N)CSC | C#C[CH2] + CSC[CH]N | 71.0 |
| dimethylamino | CSCC(N)CN(C)C | CSC[CH]N + [CH2]N(C)C | 72.8 |
| methylthio | CSCC(N)CSC | [CH2]SC + CSC[CH]N | 73.3 |
| amino | CSCC(N)CN | CSC[CH]N + [CH2]N | 74.6 |
| cyano | CSCC(N)CC#N | CSC[CH]N + [CH2]C#N | 75.5 |
| formyl | CSCC(N)CC=O | CSC[CH]N + [CH2]C=O | 75.6 |
| mercapto | CSCC(N)CS | CSC[CH]N + [CH2]S | 76.0 |
| acetyl | CSCC(N)CC(C)=O | CSC[CH]N + [CH2]C(C)=O | 77.2 |
| methoxycarbonyl | COC(=O)CC(N)CSC | [CH2]C(=O)OC + CSC[CH]N | 79.1 |
| tert-butyl | CSCC(N)CC(C)(C)C | CSC[CH]N + [CH2]C(C)(C)C | 79.4 |
| hydroxy | CSCC(N)CO | CSC[CH]N + [CH2]O | 80.1 |
| carbamoyl | CSCC(N)CC(N)=O | CSC[CH]N + [CH2]C(N)=O | 80.4 |
| isopropyl | CSCC(N)CC(C)C | CSC[CH]N + [CH2]C(C)C | 80.9 |
| acetoxy | CSCC(N)COC(C)=O | CSC[CH]N + [CH2]OC(C)=O | 81.4 |
| H | CSCC(C)N | CSC[CH]N + [CH3] | 81.7 |
| nitro | CSCC(N)C[N+](=O)[O-] | CSC[CH]N + [CH2][N+](=O)[O-] | 81.9 |
| trifluoromethyl | CSCC(N)CC(F)(F)F | CSC[CH]N + [CH2]C(F)(F)F | 83.3 |
| methylsulfonyl | CSCC(N)CS(C)(=O)=O | CSC[CH]N + [CH2]S(C)(=O)=O | 84.7 |

| substituent | molecule | product | bond dissociation enthalpy (kcal/mol) |
| --- | --- | --- | --- |
| dimethylamino | C=Cc1cc(N(C)C)n[nH]1 | C=CC1=CC(N(C)C)=N[N]1 + [H] | 87.0 |
| amino | C=Cc1cc(N)n[nH]1 | C=CC1=CC(N)=N[N]1 + [H] | 89.9 |
| mercapto | C=Cc1cc(S)n[nH]1 | C=CC1=CC(S)=N[N]1 + [H] | 94.2 |
| cyclopropyl | C=Cc1cc(C2CC2)n[nH]1 | C=CC1=CC(C2CC2)=N[N]1 + [H] | 96.3 |
| acetoxy | C=Cc1cc(OC(C)=O)n[nH]1 | C=CC1=CC(OC(C)=O)=N[N]1 + [H] | 96.8 |
| tert-butyl | C=Cc1cc(C(C)(C)C)n[nH]1 | C=CC1=CC(C(C)(C)C)=N[N]1 + [H] | 97.8 |
| trifluoromethoxy | C=Cc1cc(OC(F)(F)F)n[nH]1 | C=CC1=CC(OC(F)(F)F)=N[N]1 + [H] | 98.0 |
| fluoro | C=Cc1cc(F)n[nH]1 | C=CC1=CC(F)=N[N]1 + [H] | 99.0 |
| methylsulfinyl | C=Cc1cc(S(C)=O)n[nH]1 | C=CC1=CC(S(C)=O)=N[N]1 + [H] | 99.3 |
| H | C=Cc1ccn[nH]1 | C=CC1=CC=N[N]1 + [H] | 100.6 |
| methylsulfonyl | C=Cc1cc(S(C)(=O)=O)n[nH]1 | C=CC1=CC(S(C)(=O)=O)=N[N]1 + [H] | 101.5 |
| methoxycarbonyl | C=Cc1cc(C(=O)OC)n[nH]1 | C=CC1=CC(C(=O)OC)=N[N]1 + [H] | 101.6 |
| trifluoromethyl | C=Cc1cc(C(F)(F)F)n[nH]1 | C=CC1=CC(C(F)(F)F)=N[N]1 + [H] | 101.9 |

**Proton affinity**

| substituent | molecule | product | proton affinity (kcal/mol) |
| --- | --- | --- | --- |
| cyano | N#CCSCC#N | N#CC[SH+]CC#N | 170.4 |
| bromo | N#CCSCBr | N#CC[SH+]CBr | 177.6 |
| methylsulfonyl | CS(=O)(=O)CSCC#N | CS(=O)(=O)C[SH+]CC#N | 180.4 |
| hydroxy | N#CCSCO | N#CC[SH+]CO | 182.4 |
| ethynyl | C#CCSCC#N | C#CC[SH+]CC#N | 183.1 |
| mercapto | N#CCSCS | N#CC[SH+]CS | 183.1 |
| carboxy | N#CCSCC(=O)O | N#CC[SH+]CC(=O)O | 184.7 |
| acetoxy | CC(=O)OCSCC#N | CC(=O)OC[SH+]CC#N | 184.7 |
| methoxy | COCSCC#N | COC[SH+]CC#N | 185.2 |
| 4-(trifluoromethyl)phenyl | N#CCSCc1ccc(C(F)(F)F)cc1 | N#CC[SH+]Cc1ccc(C(F)(F)F)cc1 | 185.7 |
| vinyl | C=CCSCC#N | C=CC[SH+]CC#N | 186.5 |
| methylthio | CSCSCC#N | CSC[SH+]CC#N | 186.5 |
| methyl | CCSCC#N | CC[SH+]CC#N | 187.8 |
| acetyl | CC(=O)CSCC#N | CC(=O)C[SH+]CC#N | 188.4 |
| ethyl | CCCSCC#N | CCC[SH+]CC#N | 189.2 |
| hydroxymethyl | N#CCSCCO | N#CC[SH+]CCO | 190.9 |
| phenyl | N#CCSCc1ccccc1 | N#CC[SH+]Cc1ccccc1 | 191.0 |
| tert-butyl | CC(C)(C)CSCC#N | CC(C)(C)C[SH+]CC#N | 191.8 |
| aminomethyl | N#CCSCCN | N#CC[SH+]CCN | 193.9 |
| benzyl | N#CCSCCc1ccccc1 | N#CC[SH+]CCc1ccccc1 | 194.3 |